Calculated proton affinities of COC(=O)C(C)CCCN (isolated molecules, 298.15 K, ±0.02 eV)

ion formed: atom; proton affinity (eV)
COC(=O)C(C)CCC[NH3+]: N; 10.168